Conformers, calculated (gas phase, atoms numbered as in the SMILES, hydrogens last, from a machine-learned potential, ±0.1 kcal/mol):

C[C@]1(/C(C=O)=N\c2nccnn2)NCS[C@]2(O)C[C@@H](B(O)O)C[C@H]12

{"conformer": "1", "shape": "C1-C2-C3-C4 80°; C2-C3-C4-O5 -19°; C3-N6-C7-N8 -110°; S15-C16-O17-H34 -52°; C18-C19-B20-O21 -148°; hydrogen bond N13-H···O17 2.21 Å", "energy_above_the_lowest_kcal_per_mol": 0.00}
{"conformer": "2", "shape": "C1-C2-C3-C4 -23°; C2-C3-C4-O5 -21°; C3-N6-C7-N8 67°; S15-C16-O17-H34 -42°; C18-C19-B20-O21 39°; hydrogen bond N13-H···N8 2.25 Å", "energy_above_the_lowest_kcal_per_mol": 3.08}
{"conformer": "3", "shape": "C1-C2-C3-C4 -166°; C2-C3-C4-O5 -14°; C3-N6-C7-N8 -108°; S15-C16-O17-H34 85°; C18-C19-B20-O21 -55°; hydrogen bond O17-H···O5 2.21 Å", "energy_above_the_lowest_kcal_per_mol": 3.73}

COCSSCO

{"conformer": "1", "shape": "C1-O2-C3-S4 -73°; O2-C3-S4-S5 -75°; C3-S4-S5-C6 80°; S4-S5-C6-O7 -84°; S5-C6-O7-H15 57°; hydrogen bond O7-H···O2 1.88 Å", "energy_above_the_lowest_kcal_per_mol": 0.00}
{"conformer": "2", "shape": "C1-O2-C3-S4 178°; O2-C3-S4-S5 -77°; C3-S4-S5-C6 84°; S4-S5-C6-O7 -80°; S5-C6-O7-H15 57°; hydrogen bond O7-H···O2 1.87 Å", "energy_above_the_lowest_kcal_per_mol": 1.21}
{"conformer": "3", "shape": "C1-O2-C3-S4 72°; O2-C3-S4-S5 71°; C3-S4-S5-C6 -86°; S4-S5-C6-O7 -62°; S5-C6-O7-H15 58°", "energy_above_the_lowest_kcal_per_mol": 3.51}
{"conformer": "4", "shape": "C1-O2-C3-S4 -180°; O2-C3-S4-S5 73°; C3-S4-S5-C6 -84°; S4-S5-C6-O7 -59°; S5-C6-O7-H15 65°", "energy_above_the_lowest_kcal_per_mol": 4.77}